Bonds broken and formed (computed, gas phase, 298.15 K, bond dissociation enthalpies in kJ/mol, machine-learned potential, ±2 kJ/mol)

C=CCNCCO + CCl (chloromethane) → CO (methanol) + C=CCNCCCl: ΔH 12 kJ/mol
  broken: O-C in C=CCNCCO 403, C-Cl in CCl (chloromethane) 350
  formed: O-C in CO (methanol) 384, C-Cl in C=CCNCCCl 357

CC(=O)Nc1cccc(OCO)c1 + CCl (chloromethane) → COCO + CC(=O)Nc1cccc(Cl)c1: ΔH 18 kJ/mol
  broken: O-C in CC(=O)Nc1cccc(OCO)c1 419, C-Cl in CCl (chloromethane) 350
  formed: O-C in COCO 346, C-Cl in CC(=O)Nc1cccc(Cl)c1 405